**Effects of one substituent (calculated, isolated molecules, 298.15 K, machine-learned potential, ±0.02 eV)**

**Bond dissociation enthalpy**

substituent: molecule; product; bond dissociation enthalpy (eV)
benzyl: C=Cc1ccccc1Cc1ccccc1; C=Cc1[c]cccc1Cc1ccccc1 + [H]; 4.863
nitro: C=Cc1ccccc1[N+](=O)[O-]; C=Cc1[c]cccc1[N+](=O)[O-] + [H]; 4.896
amino: C=Cc1ccccc1N; C=Cc1[c]cccc1N + [H]; 4.878
acetoxy: C=Cc1ccccc1OC(C)=O; C=Cc1[c]cccc1OC(C)=O + [H]; 4.876
acetyl: C=Cc1ccccc1C(C)=O; C=Cc1[c]cccc1C(C)=O + [H]; 4.873
methylsulfonyl: C=Cc1ccccc1S(C)(=O)=O; C=Cc1[c]cccc1S(C)(=O)=O + [H]; 4.892
H: styrene (C=Cc1ccccc1); C=Cc1[c]cccc1 + [H]; 4.862
methoxycarbonyl: C=Cc1ccccc1C(=O)OC; C=Cc1[c]cccc1C(=O)OC + [H]; 4.877

substituent: molecule; product; bond dissociation enthalpy (eV)
H: 2-methylsulfinylfuran (CS(=O)c1ccco1); CS(=O)c1[c]cco1 + [H]; 5.249
methoxycarbonyl: COC(=O)c1ccc(S(C)=O)o1; COC(=O)c1c[c]c(S(C)=O)o1 + [H]; 5.282
difluoromethyl: CS(=O)c1ccc(C(F)F)o1; CS(=O)c1[c]cc(C(F)F)o1 + [H]; 5.262
amino: CS(=O)c1ccc(N)o1; CS(=O)c1[c]cc(N)o1 + [H]; 5.213
4-methylphenyl: Cc1ccc(-c2ccc(S(C)=O)o2)cc1; Cc1ccc(-c2c[c]c(S(C)=O)o2)cc1 + [H]; 5.226
4-(trifluoromethyl)phenyl: CS(=O)c1ccc(-c2ccc(C(F)(F)F)cc2)o1; CS(=O)c1[c]cc(-c2ccc(C(F)(F)F)cc2)o1 + [H]; 5.248

**Deprotonation enthalpy**

substituent: molecule; product; deprotonation enthalpy (eV)
carbamoyl: CC(C)CS(=O)(=O)NCC(N)=O; CC(C)CS(=O)(=O)[N-]CC(N)=O; 14.525
formyl: CC(C)CS(=O)(=O)NCC=O; CC(C)CS(=O)(=O)[N-]CC=O; 14.679
mercapto: CC(C)CS(=O)(=O)NCS; CC(C)CS(=O)(=O)[N-]CS; 14.706
trifluoromethyl: CC(C)CS(=O)(=O)NCC(F)(F)F; CC(C)CS(=O)(=O)[N-]CC(F)(F)F; 14.569
phenyl: CC(C)CS(=O)(=O)NCc1ccccc1; CC(C)CS(=O)(=O)[N-]Cc1ccccc1; 14.890
ethyl: CCCNS(=O)(=O)CC(C)C; CCC[N-]S(=O)(=O)CC(C)C; 14.976
amino: CC(C)CS(=O)(=O)NCN; CC(C)CS(=O)(=O)[N-]CN; 14.895
vinyl: C=CCNS(=O)(=O)CC(C)C; C=CC[N-]S(=O)(=O)CC(C)C; 14.928